Conformers, computed (isolated molecules, atoms numbered as in the SMILES, hydrogens last, from a machine-learned potential, ±0.1 kcal/mol)

COc1nc(CO)cc(Cc2ccccc2)n1:

conformer: shape | energy above the lowest (kcal/mol)
1: C1-O2-C3-N4 179°; N4-C5-C6-O7 1°; C5-C6-O7-H23 -1°; C8-C9-C10-C11 -97°; C9-C10-C11-C12 101°; hydrogen bond O7-H···N4 1.99 Å | 0.00
2: C1-O2-C3-N4 178°; N4-C5-C6-O7 0°; C5-C6-O7-H23 0°; C8-C9-C10-C11 -110°; C9-C10-C11-C12 92°; hydrogen bond O7-H···N4 1.99 Å | 0.00
3: C1-O2-C3-N4 -180°; N4-C5-C6-O7 -3°; C5-C6-O7-H23 3°; C8-C9-C10-C11 62°; C9-C10-C11-C12 64°; hydrogen bond O7-H···N4 1.99 Å | 0.37
4: C1-O2-C3-N4 0°; N4-C5-C6-O7 0°; C5-C6-O7-H23 0°; C8-C9-C10-C11 96°; C9-C10-C11-C12 70°; hydrogen bond O7-H···N4 1.99 Å | 0.67
5: C1-O2-C3-N4 0°; N4-C5-C6-O7 -4°; C5-C6-O7-H23 4°; C8-C9-C10-C11 61°; C9-C10-C11-C12 66°; hydrogen bond O7-H···N4 1.99 Å | 0.89

CS(=O)(=O)c1cc(Br)nc(C(F)(F)F)n1:

1: C1-S2-C5-C6 -140°; N9-C10-C11-F12 56° | 0.00
2: C1-S2-C5-C6 -142°; N9-C10-C11-F12 -145° | 0.14

CS(=O)(=O)c1cc(Br)nc(Cc2ccccc2)n1:

1: C1-S2-C5-C6 -131°; N9-C10-C11-C12 94°; C10-C11-C12-C13 96° | 0.00
2: C1-S2-C5-C6 134°; N9-C10-C11-C12 -89°; C10-C11-C12-C13 -96° | 0.01
3: C1-S2-C5-C6 -131°; N9-C10-C11-C12 105°; C10-C11-C12-C13 -80° | 0.06
4: C1-S2-C5-C6 131°; N9-C10-C11-C12 85°; C10-C11-C12-C13 70° | 0.33

CS(=O)(=O)c1cc(CO)nc(-c2ccccc2)n1:

1: C1-S2-C5-C6 131°; C6-C7-C8-O9 -177°; C7-C8-O9-H25 -6°; N10-C11-C12-C13 172°; hydrogen bond O9-H···N10 2.01 Å | 0.00
2: C1-S2-C5-C6 134°; C6-C7-C8-O9 -179°; C7-C8-O9-H25 -1°; N10-C11-C12-C13 0°; hydrogen bond O9-H···N10 2.01 Å | 0.06
3: C1-S2-C5-C6 135°; C6-C7-C8-O9 0°; C7-C8-O9-H25 179°; N10-C11-C12-C13 178° | 1.26

CSc1cc(C#N)nc(CN)n1:

1: C1-S2-C3-C4 179°; N8-C9-C10-N11 -2°; C9-C10-N11-H19 -58° | 0.00
2: C1-S2-C3-C4 -178°; N8-C9-C10-N11 -138°; C9-C10-N11-H19 -52° | 0.54
3: C1-S2-C3-C4 179°; N8-C9-C10-N11 105°; C9-C10-N11-H19 -62° | 0.63
4: C1-S2-C3-C4 -179°; N8-C9-C10-N11 30°; C9-C10-N11-H19 -166° | 0.84

CSc1cc(C(C)=O)nc(C2CC2)n1:

1: C1-S2-C3-C4 -180°; C4-C5-C6-C7 179°; N9-C10-C11-C12 146° | 0.00
2: C1-S2-C3-C4 180°; C4-C5-C6-C7 -179°; N9-C10-C11-C12 35° | 0.09